Calculated geometry and vibrations (isolated molecules, Å, at the energy minimum)

**CC(C)[C@@H]1[C@@H](CCCc2nnns2)CCN[C@@H]1CCCO, C15H28N4OS**

49
CC(C)[C@@H]1[C@@H](CCCc2nnns2)CCN[C@@H]1CCCO C15H28N4OS
H 0.498 2.205 -0.913
C -1.156 -2.315 -0.376
C -1.340 3.078 -0.278
O -3.526 2.069 0.230
C -2.848 3.088 -0.472
N 1.501 2.549 2.294
H 3.125 -0.930 3.563
H 1.500 -1.411 4.033
H 1.014 0.657 -2.423
S 0.587 1.329 4.201
N -2.029 -0.027 -0.797
H -0.832 0.681 0.698
H -1.123 3.063 0.794
C -0.744 0.556 -0.388
H -0.719 -1.006 -3.186
C 2.533 -0.761 -2.015
C 0.231 -1.763 -0.021
H -3.227 -1.698 -0.452
H -0.820 1.941 -2.038
H -0.129 -0.893 1.917
H 2.352 -2.609 1.968
H 1.268 0.111 -0.023
H 0.004 -2.632 1.946
H 0.977 -2.453 -0.429
H -2.357 -1.089 0.943
H 2.665 -1.780 -1.646
C -2.266 -1.303 -0.124
H -2.035 -0.163 -1.801
N 2.045 1.313 2.186
C 1.651 0.521 3.155
C 1.903 -1.617 1.910
H -3.247 4.033 -0.103
H -3.075 3.038 -1.546
H 2.464 -1.057 1.161
C 2.078 -0.911 3.255
H -1.344 -3.222 0.205
N 0.718 2.733 3.287
C 0.480 -0.358 -0.622
C 0.338 -1.247 -3.081
H 0.419 -2.304 -2.823
C 1.056 -0.371 -2.056
H 3.097 -0.091 -1.365
C 0.434 -1.732 1.499
H 0.800 -1.117 -4.059
H 2.972 -0.715 -3.012
H -1.188 -2.603 -1.426
H -0.955 4.028 -0.660
H -3.187 1.231 -0.137
C -0.564 1.956 -0.973

Vibrational wavenumbers, cm⁻¹: 2, 27, 34, 44, 58, 65, 87, 110, 122, 148, 175, 186, 203, 230, 244, 248, 272, 291, 298, 304, 317, 338, 342, 369, 400, 419, 448, 460, 479, 519, 546, 564, 592, 607, 659, 672, 685, 733, 759, 776, 809, 819, 852, 867, 876, 882, 896, 921, 930, 936, 947, 953, 974, 986, 999, 1009, 1030, 1033, 1058, 1066, 1086, 1094, 1104, 1120, 1124, 1130, 1145, 1152, 1162, 1179, 1200, 1208, 1231, 1238, 1245, 1258, 1272, 1277, 1298, 1313, 1318, 1329, 1334, 1350, 1361, 1370, 1377, 1382, 1383, 1393, 1395, 1399, 1404, 1406, 1409, 1417, 1419, 1431, 1464, 1465, 1475, 1486, 1487, 1488, 1496, 1500, 1504, 1504, 1507, 1511, 1515, 1519, 1525, 2967, 2995, 3007, 3012, 3022, 3024, 3026, 3028, 3032, 3033, 3039, 3048, 3049, 3054, 3061, 3064, 3072, 3081, 3084, 3096, 3096, 3098, 3105, 3107, 3108, 3112, 3492, 3508
Zero-point energy: 1138.0 kJ/mol
Entropy at 298.15 K (vibrations below 60 cm^-1 counted as 60): 636.4 J/(mol K)
Rotational constants (GHz): 0.316, 0.243, 0.183

**CC(C)[C@@H]1[C@@H](CCCc2nnns2)CCN[C@H]1CCCO, C15H28N4OS**

49
CC(C)[C@@H]1[C@@H](CCCc2nnns2)CCN[C@H]1CCCO C15H28N4OS
H -2.541 -2.005 -0.552
H 1.696 2.318 -0.731
H -2.535 1.878 -3.232
S 1.496 -4.155 3.616
H -1.867 0.738 2.049
C 1.905 0.358 0.141
H -3.727 -1.205 0.480
H -2.110 0.972 -4.677
H -0.481 3.128 -3.277
H 3.004 1.369 -1.423
H 0.874 -1.698 1.466
H 2.247 -0.633 -0.177
H -0.427 -0.298 -3.533
H 0.134 -1.727 4.388
H -2.553 0.417 -0.892
C 1.997 -2.541 3.758
C 1.987 1.309 -1.038
C -2.659 -1.321 0.289
C 0.477 0.252 0.678
C 1.146 -1.382 4.172
H 1.396 -0.021 -2.437
H 2.583 0.685 0.931
H -3.371 1.142 1.233
H -1.172 3.167 -4.892
C 1.124 -0.299 3.091
H 2.153 -0.005 2.887
H -1.898 -0.374 -2.603
H 0.213 1.237 1.079
N 3.032 -4.609 3.109
C 0.424 -0.765 1.821
N 3.808 -3.594 3.067
H -0.610 -1.000 2.073
C -0.525 -0.086 -0.443
N 1.102 0.900 -2.122
C -1.701 1.414 -3.768
C -0.300 0.788 -1.695
N 3.258 -2.409 3.425
C -2.020 0.031 -0.020
O 0.476 2.007 -4.721
H -1.901 2.028 0.847
C -1.099 0.300 -2.912
H 1.561 -0.980 5.097
C -0.714 2.512 -4.152
C -2.294 1.041 1.093
H -2.217 -1.798 1.163
H 0.978 1.659 -3.967
H -0.337 -1.127 -0.745
H 0.607 0.578 3.489
H -0.621 1.805 -1.434

Vibrational wavenumbers, cm⁻¹: 4, 16, 20, 42, 55, 66, 95, 103, 115, 138, 163, 188, 194, 205, 223, 249, 262, 285, 288, 302, 311, 330, 355, 381, 402, 416, 457, 465, 477, 511, 547, 551, 577, 600, 609, 658, 686, 720, 729, 766, 781, 814, 847, 857, 868, 892, 916, 926, 930, 940, 961, 973, 977, 998, 1005, 1014, 1036, 1052, 1067, 1077, 1083, 1094, 1102, 1117, 1128, 1138, 1151, 1155, 1169, 1193, 1197, 1207, 1216, 1234, 1245, 1256, 1272, 1279, 1288, 1306, 1314, 1318, 1330, 1345, 1356, 1370, 1374, 1380, 1381, 1387, 1392, 1395, 1398, 1404, 1410, 1414, 1418, 1426, 1469, 1473, 1476, 1487, 1488, 1489, 1493, 1496, 1501, 1501, 1508, 1513, 1513, 1515, 1519, 2968, 2990, 3002, 3004, 3010, 3017, 3022, 3030, 3031, 3032, 3034, 3038, 3044, 3054, 3073, 3077, 3086, 3089, 3089, 3090, 3099, 3102, 3105, 3109, 3113, 3120, 3463, 3617
Zero-point energy: 1136.9 kJ/mol
Entropy at 298.15 K (vibrations below 60 cm^-1 counted as 60): 643.8 J/(mol K)
Rotational constants (GHz): 0.523, 0.120, 0.111

**O=C(Oc1nc2c(F)nncc2[nH]1)[C@@]12CCCC[C@@H]1CCNCC2, C16H20FN5O2**

44
O=C(Oc1nc2c(F)nncc2[nH]1)[C@@]12CCCC[C@@H]1CCNCC2 C16H20FN5O2
C 1.461 -1.691 2.090
H 1.125 0.333 2.596
H -0.741 -2.380 -0.352
C 2.949 0.669 -2.106
H 1.355 -2.026 3.122
C -5.910 0.040 -0.975
H -2.336 1.780 1.002
C -4.558 0.245 -0.688
C -5.364 1.873 0.902
H 2.214 -2.341 1.625
N -6.614 1.608 0.559
C 3.628 0.094 0.256
C 0.267 -2.315 0.052
N -3.393 -0.307 -1.172
H 4.002 1.949 -0.747
C 1.912 -0.238 2.104
H 0.806 0.803 -2.393
H 4.322 0.355 1.057
H 0.751 -1.431 -1.838
C 1.118 -1.378 -0.812
N -2.938 1.239 0.403
H 3.002 -0.359 -2.471
H 1.482 2.022 -1.313
C -4.306 1.202 0.289
C -0.177 0.611 0.069
H 2.811 -0.144 2.720
N -6.880 0.683 -0.388
H -5.230 2.624 1.667
C 1.541 0.969 -1.603
H 0.709 -3.319 0.005
C -2.474 0.319 -0.492
C 3.976 0.885 -1.002
H 4.974 0.620 -1.354
O -0.384 1.479 0.873
C 2.209 0.396 0.741
H 3.168 1.314 -2.957
N 0.168 -1.819 1.415
H 3.761 -0.976 0.077
H -0.449 -2.416 1.945
H 2.162 1.479 0.895
O -1.172 0.047 -0.698
H 2.141 -1.745 -0.840
F -6.260 -0.851 -1.889
C 1.171 0.099 -0.373

Vibrational wavenumbers, cm⁻¹: 18, 24, 63, 87, 109, 126, 150, 162, 175, 178, 189, 221, 252, 263, 281, 288, 320, 351, 358, 382, 402, 411, 428, 449, 454, 511, 523, 550, 578, 602, 604, 615, 629, 651, 659, 674, 730, 733, 752, 778, 794, 807, 828, 838, 856, 876, 890, 905, 912, 920, 936, 957, 980, 996, 1014, 1023, 1043, 1064, 1076, 1090, 1100, 1110, 1116, 1127, 1131, 1164, 1185, 1196, 1204, 1222, 1236, 1271, 1275, 1283, 1289, 1294, 1304, 1312, 1329, 1346, 1365, 1368, 1373, 1378, 1380, 1391, 1393, 1399, 1412, 1424, 1433, 1479, 1481, 1485, 1490, 1493, 1497, 1500, 1506, 1508, 1515, 1528, 1566, 1617, 1661, 1795, 2967, 2980, 3018, 3022, 3024, 3032, 3034, 3041, 3064, 3072, 3077, 3079, 3081, 3090, 3094, 3096, 3119, 3201, 3559, 3616
Zero-point energy: 955.4 kJ/mol
Entropy at 298.15 K (vibrations below 60 cm^-1 counted as 60): 589.0 J/(mol K)
Rotational constants (GHz): 0.593, 0.116, 0.115

**O=C(Oc1nc2c(F)nncc2[nH]1)[C@@]12CCCC[C@H]1CCNCC2, C16H20FN5O2**

44
O=C(Oc1nc2c(F)nncc2[nH]1)[C@@]12CCCC[C@H]1CCNCC2 C16H20FN5O2
C -1.158 2.222 -0.059
H -3.536 2.249 -1.629
H 2.799 2.260 -1.450
C 1.988 -4.012 0.172
H -1.466 1.385 -2.705
C 1.339 -4.750 2.376
H 0.496 2.445 -2.155
C -0.472 2.716 1.230
C 1.289 -3.802 1.354
H -2.794 -0.587 -0.790
H 0.819 -4.642 3.317
C 1.032 -2.162 -0.058
N 2.735 -6.078 1.086
F 3.406 -5.506 -0.967
H -4.476 1.231 -0.550
H -2.642 1.156 1.074
H 1.350 3.222 2.197
C -1.409 0.576 -1.972
C -2.622 1.923 0.296
C -2.817 0.232 -1.515
H 2.400 1.058 -0.228
C -3.462 1.455 -0.881
O -0.597 -0.304 1.150
H 2.645 3.447 0.443
N 2.050 -5.855 2.227
H -0.750 3.765 1.346
H -3.050 2.826 0.736
H -0.903 2.182 2.079
H -1.159 3.054 -0.770
C 0.802 1.570 -1.578
C -0.176 -0.103 0.042
H 1.318 1.570 1.612
C 1.042 2.604 1.354
C 2.020 1.947 -0.755
H 1.101 0.798 -2.288
N 1.818 -2.968 -0.712
O 0.634 -1.000 -0.616
N 1.762 3.044 0.166
H 0.066 -2.064 1.802
H -3.396 -0.119 -2.369
C 2.706 -5.208 0.116
C -0.467 1.082 -0.845
H -0.933 -0.269 -2.470
N 0.668 -2.586 1.188

Vibrational wavenumbers, cm⁻¹: 15, 24, 54, 72, 92, 121, 136, 148, 169, 178, 188, 222, 244, 263, 284, 301, 307, 352, 368, 387, 406, 422, 426, 443, 472, 515, 520, 532, 550, 588, 593, 602, 609, 634, 649, 668, 730, 751, 757, 783, 794, 803, 817, 848, 856, 884, 890, 904, 908, 915, 949, 966, 987, 1002, 1009, 1032, 1039, 1085, 1091, 1097, 1109, 1116, 1126, 1131, 1147, 1160, 1175, 1198, 1206, 1213, 1240, 1255, 1272, 1276, 1292, 1306, 1308, 1324, 1333, 1355, 1364, 1368, 1376, 1385, 1385, 1393, 1400, 1407, 1415, 1432, 1440, 1474, 1480, 1483, 1489, 1492, 1493, 1495, 1498, 1507, 1508, 1514, 1564, 1618, 1660, 1791, 2938, 2954, 3018, 3019, 3024, 3030, 3033, 3037, 3044, 3073, 3076, 3081, 3081, 3083, 3087, 3088, 3096, 3202, 3551, 3625
Zero-point energy: 954.4 kJ/mol
Entropy at 298.15 K (vibrations below 60 cm^-1 counted as 60): 595.2 J/(mol K)
Rotational constants (GHz): 0.489, 0.123, 0.118